**Reaction energies, computed (isolated molecules, 298.15 K, machine-learned potential, ±0.04 eV)**

reaction,type,ΔH (eV)
CC(=O)Nc1cccc(C(=O)OCOC(C)=O)c1 + O[N+](=O)[O-] = CC(=O)Nc1ccc([N+](=O)[O-])c(C(=O)OCOC(C)=O)c1 + O,nitration of the aromatic ring with nitric acid,-1.003
CC(=O)Nc1cccc(C(=O)OCS(C)(=O)=O)c1 + ClCl = CC(=O)Nc1cccc(C(=O)OC(Cl)S(C)(=O)=O)c1 + Cl,chlorination of a saturated carbon,-1.109
CC(=O)Nc1cccc(C(=O)OCS)c1 + ClCl = CC(=O)Nc1cccc(C(=O)OCS)c1Cl + Cl,chlorination of the aromatic ring,-1.068
CC(=O)Nc1cccc(C(=O)OC[N+](=O)[O-])c1 + O[N+](=O)[O-] = CC(=O)Nc1cc(C(=O)OC[N+](=O)[O-])cc([N+](=O)[O-])c1 + O,nitration of the aromatic ring with nitric acid,-1.218
CC(=O)OCOC(=O)c1cccc(Br)c1 + O[N+](=O)[O-] = CC(=O)OCOC(=O)c1cccc(Br)c1[N+](=O)[O-] + O,nitration of the aromatic ring with nitric acid,-0.805
CC(=O)OCOC(=O)c1cccc(C#N)c1 + ClCl = CC(=O)OCOC(=O)c1cc(C#N)ccc1Cl + Cl,chlorination of the aromatic ring,-1.019
CC(=O)OCOC(=O)c1cccc(C(C)=O)c1 + C = CC + CC(=O)OCOC(=O)c1cccc(C=O)c1,exchange of groups with methane,0.396
CC(=O)OCOC(=O)c1cccc(C(C)C)c1 + C = CC(=O)OCOC(=O)c1cccc(C)c1 + CCC,exchange of groups with methane,0.173
CC(=O)OCOC(=O)c1cccc(C(F)(F)F)c1 + ClCl = CC(=O)OCOC(=O)c1ccc(Cl)c(C(F)(F)F)c1 + Cl,chlorination of the aromatic ring,-1.127
CC(=O)OCOC(=O)c1cccc(C(N)=O)c1 + O = CC(=O)O + NC(=O)c1cccc(C(=O)OCO)c1,hydrolysis of the C(=O)-O bond,-0.059
CC(=O)OCOC(=O)c1cccc(C2CC2)c1 + O[N+](=O)[O-] = CC(=O)OCOC(=O)c1cc(C2CC2)ccc1[N+](=O)[O-] + O,nitration of the aromatic ring with nitric acid,-1.100
CC(=O)OCOC(=O)c1cccc(C=O)c1 + C = CC(=O)OCOC=O + Cc1cccc(C=O)c1,exchange of groups with methane,0.438